# Enthalpies of homolysis of CC(=O)C1(N(CNN)c2ncc[nH]2)CCCNCCC1S(N)(=O)=O, computed (gas phase, 298.15 K, ±3 kJ/mol)

| bond | radicals formed | enthalpy of homolysis (kJ/mol) |
| --- | --- | --- |
| C-H | CC(=O)C1(N(CNN)c2nc[c][nH]2)CCCNCCC1S(N)(=O)=O + [H] | 504.1 |
| C-H | CC(=O)C1(N(CNN)c2n[c]c[nH]2)CCCNCCC1S(N)(=O)=O + [H] | 496.1 |
| N-H | CC(=O)C1(N(CNN)c2ncc[nH]2)CCCNCCC1S([NH])(=O)=O + [H] | 452.6 |
| C-N | CC(=O)C1([N]CNN)CCCNCCC1S(N)(=O)=O + [c]1ncc[nH]1 | 432.7 |
| C-H | [CH2]C(=O)C1(N(CNN)c2ncc[nH]2)CCCNCCC1S(N)(=O)=O + [H] | 404.9 |
| N-H | CC(=O)C1(N(CNN)c2ncc[nH]2)CCC[N]CCC1S(N)(=O)=O + [H] | 402.4 |
| C-H | CC(=O)C1(N(CNN)c2ncc[nH]2)[CH]CCNCCC1S(N)(=O)=O + [H] | 402.2 |
| C-H | CC(=O)C1(N(CNN)c2ncc[nH]2)CCCNC[CH]C1S(N)(=O)=O + [H] | 399.6 |
| C-H | CC(=O)C1(N(CNN)c2ncc[nH]2)C[CH]CNCCC1S(N)(=O)=O + [H] | 399.3 |
| C-H | CC(=O)C1(N(CNN)c2ncc[nH]2)CC[CH]NCCC1S(N)(=O)=O + [H] | 397.7 |
| C-H | CC(=O)C1(N(CNN)c2ncc[nH]2)CCCNCC[C]1S(N)(=O)=O + [H] | 394.3 |
| C-H | CC(=O)C1(N(CNN)c2ncc[nH]2)CCCN[CH]CC1S(N)(=O)=O + [H] | 386.9 |
| C-H | CC(=O)C1(N([CH]NN)c2ncc[nH]2)CCCNCCC1S(N)(=O)=O + [H] | 372.7 |
| C-C | [CH3] + NNCN(c1ncc[nH]1)C1([C]=O)CCCNCCC1S(N)(=O)=O | 355.9 |
| N-H | CC(=O)C1(N(CN[NH])c2ncc[nH]2)CCCNCCC1S(N)(=O)=O + [H] | 348.9 |
| N-H | CC(=O)C1(N(CNN)C2=NC=C[N]2)CCCNCCC1S(N)(=O)=O + [H] | 329.1 |
| N-S | CC(=O)C1(N(CNN)c2ncc[nH]2)CCCNCCC1[S](=O)=O + [NH2] | 328.2 |
| N-H | CC(=O)C1(N(C[N]N)c2ncc[nH]2)CCCNCCC1S(N)(=O)=O + [H] | 315.8 |
| C-S | CC(=O)C1(N(CNN)c2ncc[nH]2)[CH]CCNCCC1 + N[S](=O)=O | 271.2 |
| C-C | C[C]=O + NNCN([C]1CCCNCCC1S(N)(=O)=O)c1ncc[nH]1 | 269.7 |
| N-N | CC(=O)C1(N(C[NH])c2ncc[nH]2)CCCNCCC1S(N)(=O)=O + [NH2] | 268.6 |
| C-N | [CH2]N(c1ncc[nH]1)C1(C(C)=O)CCCNCCC1S(N)(=O)=O + [NH]N | 262.7 |
| C-N | CC(=O)C1([N]c2ncc[nH]2)CCCNCCC1S(N)(=O)=O + [CH2]NN | 245.3 |
| C-N | CC(=O)[C]1CCCNCCC1S(N)(=O)=O + NNC[N]c1ncc[nH]1 | 222.8 |